## Conformers (computed, gas phase, atoms numbered as in the SMILES, hydrogens last, from a machine-learned potential, ±0.1 kcal/mol)

### N[C@H]([C@H]1CCCCCCN1)S(N)(=O)=O

conformer	shape	relative energy (kcal/mol)
1	H15-N1-C2-C3 -54°; N1-C2-C3-C4 151°; N1-C2-S11-N12 51°; C2-S11-N12-H32 -71°; hydrogen bond N12-H···N10 2.10 Å	0.00
2	H15-N1-C2-C3 -72°; N1-C2-C3-C4 52°; N1-C2-S11-N12 -56°; C2-S11-N12-H32 50°; hydrogen bond N10-H···O14 2.19 Å	1.12
3	H15-N1-C2-C3 -175°; N1-C2-C3-C4 47°; N1-C2-S11-N12 64°; C2-S11-N12-H32 143°; hydrogen bond N10-H···O13 2.11 Å	1.35
4	H15-N1-C2-C3 -75°; N1-C2-C3-C4 50°; N1-C2-S11-N12 -62°; C2-S11-N12-H32 -150°; hydrogen bond N10-H···O14 2.17 Å	1.83
5	H15-N1-C2-C3 60°; N1-C2-C3-C4 36°; N1-C2-S11-N12 -177°; C2-S11-N12-H32 -125°	2.42

### C#Cc1cnc(C(=O)Nc2noc3nncnc23)s1

conformer	shape	relative energy (kcal/mol)
1	N5-C6-C7-O8 -180°; C6-C7-N9-C10 -180°; C7-N9-C10-N11 0°	0.00
2	N5-C6-C7-O8 180°; C6-C7-N9-C10 -180°; C7-N9-C10-N11 -180°	1.47
3	N5-C6-C7-O8 155°; C6-C7-N9-C10 -19°; C7-N9-C10-N11 148°	3.57
4	N5-C6-C7-O8 155°; C6-C7-N9-C10 -25°; C7-N9-C10-N11 -45°	5.88